## Conformers, computed (isolated molecules, atoms numbered as in the SMILES, hydrogens last, machine-learned potential, ±0.004 eV)

### N#CC/C=C\[C@@H]1C[C@@H]1c1ccco1

| conformer | shape | energy above the lowest (eV) |
| --- | --- | --- |
| 1 | C2-C3-C4-C5 -131°; C4-C5-C6-C7 151°; C7-C8-C9-C10 28° | 0.000 |
| 2 | C2-C3-C4-C5 121°; C4-C5-C6-C7 153°; C7-C8-C9-C10 22° | 0.040 |
| 3 | C2-C3-C4-C5 100°; C4-C5-C6-C7 -42°; C7-C8-C9-C10 12° | 0.046 |
| 4 | C2-C3-C4-C5 118°; C4-C5-C6-C7 144°; C7-C8-C9-C10 171° | 0.053 |

### CS[C@@H]1CN[C@@H]2NCCCN[C@@H]21

| conformer | shape | energy above the lowest (eV) |
| --- | --- | --- |
| 1 | C1-S2-C3-C4 52° | 0.000 |
| 2 | C1-S2-C3-C4 -77° | 0.037 |
| 3 | C1-S2-C3-C4 -152° | 0.040 |
| 4 | C1-S2-C3-C4 -78° | 0.078 |

### CS[C@@H]1CN[C@H]2NCCCN[C@@H]21

| conformer | shape | energy above the lowest (eV) |
| --- | --- | --- |
| 1 | C1-S2-C3-C4 61° | 0.000 |
| 2 | C1-S2-C3-C4 -160° | 0.014 |
| 3 | C1-S2-C3-C4 -158° | 0.027 |
| 4 | C1-S2-C3-C4 50° | 0.072 |
| 5 | C1-S2-C3-C4 -153° | 0.091 |